# Conformers (calculated, gas phase, atoms numbered as in the SMILES, hydrogens last, ±0.1 kcal/mol)

## C#CN1C[C@@H]1C(=O)OC

| conformer | shape | energy above the lowest (kcal/mol) |
| --- | --- | --- |
| 1 | C4-C5-C6-O7 -22°; C5-C6-O8-C9 -180° | 0.00 |
| 2 | C4-C5-C6-O7 151°; C5-C6-O8-C9 -178° | 0.35 |
| 3 | C4-C5-C6-O7 -14°; C5-C6-O8-C9 180° | 0.82 |
| 4 | C4-C5-C6-O7 170°; C5-C6-O8-C9 -174° | 1.60 |
| 5 | C4-C5-C6-O7 34°; C5-C6-O8-C9 9° | 7.32 |

## C#CC(C)(C)CC(N)=O

| conformer | shape | energy above the lowest (kcal/mol) |
| --- | --- | --- |
| 1 | C2-C3-C6-C7 72°; C3-C6-C7-N8 -68°; C6-C7-N8-H19 172° | 0.00 |
| 2 | C2-C3-C6-C7 -172°; C3-C6-C7-N8 113°; C6-C7-N8-H19 -179° | 1.64 |
| 3 | C2-C3-C6-C7 -180°; C3-C6-C7-N8 180°; C6-C7-N8-H19 -3° | 1.89 |
| 4 | C2-C3-C6-C7 60°; C3-C6-C7-N8 94°; C6-C7-N8-H19 5° | 3.66 |

## O=Cc1cccc(C(=O)OCO)c1

| conformer | shape | energy above the lowest (kcal/mol) |
| --- | --- | --- |
| 1 | O1-C2-C3-C4 0°; C6-C7-C8-O9 -177°; C7-C8-O10-C11 179°; C8-O10-C11-O12 68°; O10-C11-O12-H20 -74°; hydrogen bond O12-H···O9 2.22 Å | 0.00 |
| 2 | O1-C2-C3-C4 0°; C6-C7-C8-O9 1°; C7-C8-O10-C11 178°; C8-O10-C11-O12 68°; O10-C11-O12-H20 -74°; hydrogen bond O12-H···O9 2.22 Å | 0.03 |
| 3 | O1-C2-C3-C4 1°; C6-C7-C8-O9 1°; C7-C8-O10-C11 -176°; C8-O10-C11-O12 84°; O10-C11-O12-H20 69° | 3.23 |
| 4 | O1-C2-C3-C4 0°; C6-C7-C8-O9 -177°; C7-C8-O10-C11 -180°; C8-O10-C11-O12 -180°; O10-C11-O12-H20 72° | 3.51 |
| 5 | O1-C2-C3-C4 0°; C6-C7-C8-O9 4°; C7-C8-O10-C11 180°; C8-O10-C11-O12 -179°; O10-C11-O12-H20 72° | 3.54 |

## CC(=O)OCNC(=O)OCN(C)C

| conformer | shape | energy above the lowest (kcal/mol) |
| --- | --- | --- |
| 1 | C1-C2-O4-C5 -179°; C2-O4-C5-N6 -69°; O4-C5-N6-C7 -85°; C5-N6-C7-O8 -12°; N6-C7-O9-C10 -179° | 0.00 |
| 2 | C1-C2-O4-C5 178°; C2-O4-C5-N6 69°; O4-C5-N6-C7 84°; C5-N6-C7-O8 12°; N6-C7-O9-C10 -179° | 0.81 |
| 3 | C1-C2-O4-C5 179°; C2-O4-C5-N6 -71°; O4-C5-N6-C7 -77°; C5-N6-C7-O8 167°; N6-C7-O9-C10 -179° | 1.98 |
| 4 | C1-C2-O4-C5 178°; C2-O4-C5-N6 -179°; O4-C5-N6-C7 81°; C5-N6-C7-O8 14°; N6-C7-O9-C10 -177° | 3.55 |

## FC(F)(F)OC1NCCCN1

| conformer | shape | energy above the lowest (kcal/mol) |
| --- | --- | --- |
| 1 | F1-C2-O5-C6 -57°; C2-O5-C6-N7 93°; O5 on C6 axial | 0.00 |
| 2 | F1-C2-O5-C6 -63°; C2-O5-C6-N7 -103°; O5 on C6 equatorial | 1.78 |
| 3 | F1-C2-O5-C6 179°; C2-O5-C6-N7 155° | 1.81 |
| 4 | F1-C2-O5-C6 -43°; C2-O5-C6-N7 79°; O5 on C6 equatorial | 3.79 |
| 5 | F1-C2-O5-C6 -62°; C2-O5-C6-N7 141° | 5.91 |

## O=C(O)O/N=C(\CC(=O)c1ncn[nH]1)[C@@H]1CN1

| conformer | shape | energy above the lowest (kcal/mol) |
| --- | --- | --- |
| 1 | O1-C2-O3-H18 180°; O1-C2-O4-N5 -179°; C2-O4-N5-C6 -178°; N5-C6-C7-C8 -76°; C6-C7-C8-O9 -8°; hydrogen bond O3-H···N5 1.87 Å | 0.00 |
| 2 | O1-C2-O3-H18 -179°; O1-C2-O4-N5 1°; C2-O4-N5-C6 169°; N5-C6-C7-C8 75°; C6-C7-C8-O9 70°; hydrogen bond O3-H···N11 2.01 Å | 1.08 |
| 3 | O1-C2-O3-H18 -180°; O1-C2-O4-N5 -180°; C2-O4-N5-C6 179°; N5-C6-C7-C8 -137°; C6-C7-C8-O9 -115°; hydrogen bond O3-H···N5 1.87 Å | 1.34 |
| 4 | O1-C2-O3-H18 -1°; O1-C2-O4-N5 -2°; C2-O4-N5-C6 -176°; N5-C6-C7-C8 47°; C6-C7-C8-O9 -139°; hydrogen bond N17-H···N11 2.24 Å | 1.65 |
| 5 | O1-C2-O3-H18 178°; O1-C2-O4-N5 -4°; C2-O4-N5-C6 179°; N5-C6-C7-C8 61°; C6-C7-C8-O9 -121° | 2.54 |